# Isomers, computed (gas phase, 298.15 K)

## C5H9BrO3S (±0.2 kcal/mol)

isomer	ΔH relative to the lowest isomer listed (kcal/mol)
CC(=O)O[C@H](CBr)[S@](C)=O	0.0
CC(=O)O[C@H](CBr)[S@@](C)=O	0.1

## C11H18S2 (±0.2 kcal/mol)

isomer	ΔH relative to the lowest isomer listed (kcal/mol)
C1CS[C@H]2C[C@H]3CC[C@H]3C[C@@H]2CS1	0.0
C1CS[C@H]2C[C@H]3CC[C@@H]3C[C@@H]2CS1	5.9
C1CS[C@H]2C[C@@H]3CC[C@H]3C[C@H]2CS1	9.6
C1CS[C@H]2C[C@@H]3CC[C@H]3C[C@@H]2CS1	12.3

## C12H13F (±0.6 kcal/mol)

isomer	ΔH relative to the lowest isomer listed (kcal/mol)
CC(C)C=C=Cc1ccc(F)cc1	0.0
FC[C@H]1[C@H]2[C@H](Cc3ccccc3)[C@@H]12	20.7

## C15H25NO4 (±0.3 kcal/mol)

isomer	ΔH relative to the lowest isomer listed (kcal/mol)
COC(=O)[C@]1(/C=N/O)C[C@H](OC)CC[C@H]2CCCC[C@@H]21	0.0
COC(=O)[C@]1(/C=N\O)C[C@H](OC)CC[C@@H]2CCCC[C@@H]21	0.4
COC(=O)[C@]1(/C=N/O)C[C@H](OC)CC[C@@H]2CCCC[C@@H]21	2.1
COC(=O)[C@]1(/C=N/O)C[C@@H](OC)CC[C@@H]2CCCC[C@@H]21	5.0